Calculated conformers of CN[C@H]1CC[C@H]2N[C@H](C)[C@H]2[C@H]1Cl (gas phase, atoms numbered as in the SMILES, hydrogens last, ±0.1 kcal/mol):

conformer	shape	energy above the lowest (kcal/mol)
1	C1-N2-C3-C4 67°	0.00
2	C1-N2-C3-C4 -180°	0.12
3	C1-N2-C3-C4 137°	1.37
4	C1-N2-C3-C4 164°	1.46